**Proton affinities, calculated (isolated molecules, 298.15 K, ±2 kJ/mol)**

**FCOCCl**

ion formed: atom; proton affinity (kJ/mol)
FC[OH+]CCl: O; 707

**O=C(O)C(NCO)OC(F)(F)F**

O=C(O)C([NH2+]CO)OC(F)(F)F: N; 873
OCNC(OC(F)(F)F)C(O)=[OH+]: O; 843
O=C(O)C(NC[OH2+])OC(F)(F)F: O; 830